# Effects of one substituent, computed (gas phase, 298.15 K, from a machine-learned potential, ±2 kJ/mol)

## Bond dissociation enthalpy

substituent	molecule	product	bond dissociation enthalpy (kJ/mol)
isopropenyl	C#CCCOC(=N)CC(=C)C	C#CC[CH]OC(=N)CC(=C)C + [H]	413.9
isopropyl	C#CCCOC(=N)CC(C)C	C#CC[CH]OC(=N)CC(C)C + [H]	413.0
acetamido	C#CCCOC(=N)CNC(C)=O	C#CC[CH]OC(=N)CNC(C)=O + [H]	413.9
H	C#CCCOC(C)=N	C#CC[CH]OC(C)=N + [H]	414.5
propynyl	C#CCCOC(=N)CC#CC	C#CC[CH]OC(=N)CC#CC + [H]	414.5
2-furyl	C#CCCOC(=N)Cc1ccco1	C#CC[CH]OC(=N)Cc1ccco1 + [H]	414.2

substituent	molecule	product	bond dissociation enthalpy (kJ/mol)
chloro	CC(=O)Oc1cccc(NC(=O)CCl)c1	CC(=O)Oc1[c]ccc(NC(=O)CCl)c1 + [H]	478.2
methoxy	COCC(=O)Nc1cccc(OC(C)=O)c1	COCC(=O)Nc1cc[c]c(OC(C)=O)c1 + [H]	478.3
isopropyl	CC(=O)Oc1cccc(NC(=O)CC(C)C)c1	CC(=O)Oc1[c]ccc(NC(=O)CC(C)C)c1 + [H]	478.3
formyl	CC(=O)Oc1cccc(NC(=O)CC=O)c1	CC(=O)Oc1[c]ccc(NC(=O)CC=O)c1 + [H]	478.3
cyano	CC(=O)Oc1cccc(NC(=O)CC#N)c1	CC(=O)Oc1[c]ccc(NC(=O)CC#N)c1 + [H]	478.3
fluoro	CC(=O)Oc1cccc(NC(=O)CF)c1	CC(=O)Oc1[c]ccc(NC(=O)CF)c1 + [H]	478.3
acetyl	CC(=O)CC(=O)Nc1cccc(OC(C)=O)c1	CC(=O)CC(=O)Nc1cc[c]c(OC(C)=O)c1 + [H]	478.2
tert-butyl	CC(=O)Oc1cccc(NC(=O)CC(C)(C)C)c1	CC(=O)Oc1[c]ccc(NC(=O)CC(C)(C)C)c1 + [H]	478.5

## Deprotonation enthalpy

substituent	molecule	product	deprotonation enthalpy (kJ/mol)
hydroxy	CC(=O)Nc1nc2ccc(O)cc2[nH]1	CC(=O)Nc1nc2ccc(O)cc2[n-]1	1401.9
hydroxymethyl	CC(=O)Nc1nc2ccc(CO)cc2[nH]1	CC(=O)Nc1nc2ccc(CO)cc2[n-]1	1388.7
methoxy	COc1ccc2nc(NC(C)=O)[nH]c2c1	COc1ccc2nc(NC(C)=O)[n-]c2c1	1404.4
nitro	CC(=O)Nc1nc2ccc([N+](=O)[O-])cc2[nH]1	CC(=O)Nc1nc2ccc([N+](=O)[O-])cc2[n-]1	1350.5
mercapto	CC(=O)Nc1nc2ccc(S)cc2[nH]1	CC(=O)Nc1nc2ccc(S)cc2[n-]1	1384.2
acetyl	CC(=O)Nc1nc2ccc(C(C)=O)cc2[nH]1	CC(=O)Nc1nc2ccc(C(C)=O)cc2[n-]1	1374.1
H	CC(=O)Nc1nc2ccccc2[nH]1	CC(=O)Nc1nc2ccccc2[n-]1	1403.3
ethyl	CCc1ccc2nc(NC(C)=O)[nH]c2c1	CCc1ccc2nc(NC(C)=O)[n-]c2c1	1404.8